Conformers, computed (gas phase, atoms numbered as in the SMILES, hydrogens last, from a machine-learned potential, ±0.1 kcal/mol):

CC(=O)Nc1nc(CCC[C@H]2CN[C@H]3OCS[C@H]3C2)no1

conformer,shape,relative energy (kcal/mol)
1,C1-C2-N4-C5 2°; C2-N4-C5-N6 13°; N6-C7-C8-C9 -78°; C7-C8-C9-C10 66°; C8-C9-C10-C11 -128°; C10 on C11 equatorial; O15 on C14 axial; S17 on C18 equatorial,0.00
2,C1-C2-N4-C5 -2°; C2-N4-C5-N6 -7°; N6-C7-C8-C9 145°; C7-C8-C9-C10 -81°; C8-C9-C10-C11 62°; C10 on C11 equatorial; O15 on C14 axial; S17 on C18 equatorial,0.69
3,C1-C2-N4-C5 1°; C2-N4-C5-N6 1°; N6-C7-C8-C9 -62°; C7-C8-C9-C10 -57°; C8-C9-C10-C11 -56°; C10 on C11 equatorial; O15 on C14 axial; S17 on C18 equatorial,0.91
4,C1-C2-N4-C5 -178°; C2-N4-C5-N6 -180°; N6-C7-C8-C9 -63°; C7-C8-C9-C10 174°; C8-C9-C10-C11 57°; C10 on C11 equatorial; O15 on C14 axial; S17 on C18 equatorial,1.92
5,C1-C2-N4-C5 -2°; C2-N4-C5-N6 1°; N6-C7-C8-C9 -125°; C7-C8-C9-C10 80°; C8-C9-C10-C11 -61°; C10 on C11 equatorial; O15 on C14 axial; S17 on C18 equatorial,2.75

CC(=O)Nc1nc(CCCc2nnn[nH]2)nc2c1ccn2C(F)F

conformer,shape,relative energy (kcal/mol)
1,C1-C2-N4-C5 180°; C2-N4-C5-N6 14°; N6-C7-C8-C9 -93°; C7-C8-C9-C10 66°; C8-C9-C10-C11 62°; hydrogen bond N15-H···O3 1.85 Å,0.00
2,C1-C2-N4-C5 179°; C2-N4-C5-N6 52°; N6-C7-C8-C9 -60°; C7-C8-C9-C10 -70°; C8-C9-C10-C11 64°; hydrogen bond N15-H···O3 1.87 Å,0.48
3,C1-C2-N4-C5 -178°; C2-N4-C5-N6 -168°; N6-C7-C8-C9 10°; C7-C8-C9-C10 -70°; C8-C9-C10-C11 138°; hydrogen bond N4-H···N12 2.06 Å,0.83
4,C1-C2-N4-C5 179°; C2-N4-C5-N6 27°; N6-C7-C8-C9 -22°; C7-C8-C9-C10 -66°; C8-C9-C10-C11 171°; hydrogen bond N15-H···O3 1.87 Å,2.12
5,C1-C2-N4-C5 174°; C2-N4-C5-N6 -165°; N6-C7-C8-C9 -159°; C7-C8-C9-C10 66°; C8-C9-C10-C11 -160°,3.21

CC(=O)Nc1nc(COc2ccnnc2)no1

conformer,shape,relative energy (kcal/mol)
1,C1-C2-N4-C5 1°; C2-N4-C5-N6 1°; N6-C7-C8-O9 -58°; C7-C8-O9-C10 -74°; C8-O9-C10-C11 -2°,0.00
2,C1-C2-N4-C5 -2°; C2-N4-C5-N6 5°; N6-C7-C8-O9 -66°; C7-C8-O9-C10 87°; C8-O9-C10-C11 -4°,0.61
3,C1-C2-N4-C5 -1°; C2-N4-C5-N6 0°; N6-C7-C8-O9 -67°; C7-C8-O9-C10 86°; C8-O9-C10-C11 176°,0.77
4,C1-C2-N4-C5 1°; C2-N4-C5-N6 0°; N6-C7-C8-O9 -68°; C7-C8-O9-C10 178°; C8-O9-C10-C11 0°,0.87
5,C1-C2-N4-C5 1°; C2-N4-C5-N6 2°; N6-C7-C8-O9 -57°; C7-C8-O9-C10 -74°; C8-O9-C10-C11 178°,0.98

CC(=O)Nc1nc(N)nc(CN)n1

conformer,shape,relative energy (kcal/mol)
1,C1-C2-N4-C5 1°; C2-N4-C5-N6 180°; N6-C7-N8-H18 -4°; N9-C10-C11-N12 9°; C10-C11-N12-H22 -51°,0.00
2,C1-C2-N4-C5 1°; C2-N4-C5-N6 178°; N6-C7-N8-H18 -4°; N9-C10-C11-N12 -159°; C10-C11-N12-H22 -50°,0.19
3,C1-C2-N4-C5 0°; C2-N4-C5-N6 2°; N6-C7-N8-H18 174°; N9-C10-C11-N12 169°; C10-C11-N12-H22 51°,0.19
4,C1-C2-N4-C5 0°; C2-N4-C5-N6 0°; N6-C7-N8-H18 -178°; N9-C10-C11-N12 -12°; C10-C11-N12-H22 52°,0.25
5,C1-C2-N4-C5 0°; C2-N4-C5-N6 177°; N6-C7-N8-H18 -8°; N9-C10-C11-N12 -154°; C10-C11-N12-H22 -168°,0.76

CC(=O)Nc1nc(NO)nc2ccnnc12

conformer,shape,relative energy (kcal/mol)
1,C1-C2-N4-C5 180°; C2-N4-C5-N6 -2°; N6-C7-N8-O9 167°; C7-N8-O9-H22 9°; hydrogen bond O9-H···N10 1.96 Å,0.00
2,C1-C2-N4-C5 0°; C2-N4-C5-N6 -1°; N6-C7-N8-O9 30°; C7-N8-O9-H22 -49°,0.35
3,C1-C2-N4-C5 180°; C2-N4-C5-N6 -2°; N6-C7-N8-O9 19°; C7-N8-O9-H22 -18°; hydrogen bond O9-H···N6 1.95 Å,0.66
4,C1-C2-N4-C5 -9°; C2-N4-C5-N6 144°; N6-C7-N8-O9 -167°; C7-N8-O9-H22 -9°; hydrogen bond O9-H···N10 1.96 Å,5.23
5,C1-C2-N4-C5 -179°; C2-N4-C5-N6 -132°; N6-C7-N8-O9 -167°; C7-N8-O9-H22 -10°; hydrogen bond O9-H···N10 1.96 Å,6.11

CC(=O)Nc1nc(OCc2nnns2)ncc1C(=O)OC(F)(F)F

conformer,shape,relative energy (kcal/mol)
1,C1-C2-N4-C5 180°; C2-N4-C5-N6 -11°; N6-C7-O8-C9 3°; C7-O8-C9-C10 -81°; O8-C9-C10-N11 -109°; hydrogen bond N4-H···O19 1.89 Å,0.00
2,C1-C2-N4-C5 0°; C2-N4-C5-N6 -1°; N6-C7-O8-C9 179°; C7-O8-C9-C10 -76°; O8-C9-C10-N11 162°; hydrogen bond N4-H···O19 1.92 Å,0.88
3,C1-C2-N4-C5 2°; C2-N4-C5-N6 1°; N6-C7-O8-C9 0°; C7-O8-C9-C10 -178°; O8-C9-C10-N11 -176°; hydrogen bond N4-H···O19 1.91 Å,1.38
4,C1-C2-N4-C5 179°; C2-N4-C5-N6 -4°; N6-C7-O8-C9 1°; C7-O8-C9-C10 177°; O8-C9-C10-N11 175°; hydrogen bond N4-H···O19 1.89 Å,1.89